## Interaction energies of CSCBr and CN(C)C, Br···C (calculated, isolated molecules, molecules kept rigid in the shapes that they have in contact, zero with the same shapes far apart, machine-learned potential, ±0.4 kJ/mol)

distance (Å),interaction energy (kJ/mol)
3.54,-12
3.74,-21
3.94,-23
4.14,-22
4.34,-20
4.64,-15
4.94,-11
5.44,-7
5.94,-4
6.94,-1
7.94,-1
9.94,0